# Computed electron affinities of radicals (gas phase, 298.15 K, ±0.02 eV)

radical: anion, electron affinity (eV)
C=CC(C[NH])NC=Cc1ccc(C)cc1: C=CC(C[NH-])NC=Cc1ccc(C)cc1, 1.546
C=CC(CN)[N]C=Cc1ccc(C)cc1: C=CC(CN)[N-]C=Cc1ccc(C)cc1, 1.798
C=CC(C[O])NC=CCC(C)=O: C=CC(C[O-])NC=CCC(C)=O, 2.431
C=CC(CO)[N]C=CCC(C)=O: C=CC(CO)[N-]C=CCC(C)=O, 2.116
C=CC(CO)NC=C[CH]C(C)=O: C=CC(CO)NC=C[CH-]C(C)=O, 2.110
[CH2]C(=O)CC=CNC(C=C)CO: C=CC(CO)NC=CCC([CH2-])=O, 2.557
C=CC(C[O])NC=CS(C)(=O)=O: C=CC(C[O-])NC=CS(C)(=O)=O, 3.102
C=CC(CO)[N]C=CS(C)(=O)=O: C=CC(CO)[N-]C=CS(C)(=O)=O, 3.022
[CH2]S(=O)(=O)C=CNC(C=C)CO: C=CC(CO)NC=CS([CH2-])(=O)=O, 2.309
C=CC(COC)[N]C=CC: C=CC(COC)[N-]C=CC, 1.293
C=CC(COC)[N]C=CC=O: C=CC(COC)[N-]C=CC=O, 2.652
C=CC(COC)[N]C=CCF: C=CC(COC)[N-]C=CCF, 1.833
C=CC(Cc1ccccc1)[N]C=CC(C)(C)C: C=CC(Cc1ccccc1)[N-]C=CC(C)(C)C, 1.575